Computed bond strengths of CC(CCCO)Cc1ccccc1 (isolated molecules, 298.15 K, from a machine-learned potential, ±0.02 eV):

bond: radicals formed; bond dissociation enthalpy (eV)
- C-C: [CH3] + OCCC[CH]Cc1ccccc1; 3.733
- C-C: C[CH]Cc1ccccc1 + [CH2]CCO; 3.821
- C-C: [CH2]C(C)Cc1ccccc1 + [CH2]CO; 3.861
- C-C: [CH2]CC(C)Cc1ccccc1 + [CH2]O; 3.721
- C-O: [CH2]CCC(C)Cc1ccccc1 + [OH]; 4.080
- C-C: C[CH]CCCO + [CH2]c1ccccc1; 3.295
- C-C: [CH2]C(C)CCCO + [c]1ccccc1; 4.476
- C-H: [CH2]C(CCCO)Cc1ccccc1 + [H]; 4.414
- C-H: C[C](CCCO)Cc1ccccc1 + [H]; 4.154
- C-H: CC([CH]CCO)Cc1ccccc1 + [H]; 4.236
- C-H: CC(C[CH]CO)Cc1ccccc1 + [H]; 4.272
- C-H: CC(CC[CH]O)Cc1ccccc1 + [H]; 4.132
- O-H: CC(CCC[O])Cc1ccccc1 + [H]; 4.535
- C-H: CC([CH]c1ccccc1)CCCO + [H]; 3.832
- C-H: CC(CCCO)Cc1[c]cccc1 + [H]; 4.839
- C-H: CC(CCCO)Cc1c[c]ccc1 + [H]; 4.875
- C-H: CC(CCCO)Cc1cc[c]cc1 + [H]; 4.895